## Tautomeric equilibria (calculated, gas phase, 298.15 K, ±0.9 to 3 kJ/mol)

tautomer A,tautomer B,ΔH (A to B) (kJ/mol),ΔG (A to B) (kJ/mol),B at equilibrium (%)
CSc1cccc(C=CCC(N)=O)c1,CSc1cccc(C=CCC(=N)O)c1,46.9,48.7,<1
CSc1cccc(C=CCC(N)=O)c1,CSc1cccc(C=CC=C(N)O)c1,74.1,74.8,<1
S=CCBr,SC=CBr,-8.7,-7.6,96